**Calculated bond lengths and angles of C(=C/c1ncnc2nnncc12)/c1c[nH]nn1 (gas phase, atoms numbered as in the SMILES, hydrogens last)**

| bond | length (Å) |
| --- | --- |
| C1=C2 | 1.352 |
| C2-C3 | 1.451 |
| C3:N4 | 1.323 |
| N4:C5 | 1.356 |
| C5:N6 | 1.310 |
| N6:C7 | 1.353 |
| C7:N8 | 1.371 |
| N8:N9 | 1.284 |
| N9:N10 | 1.370 |
| N10:C11 | 1.309 |
| C11:C12 | 1.411 |
| C1-C13 | 1.443 |
| C13:C14 | 1.380 |
| C14:N15 | 1.343 |
| N15:N16 | 1.347 |
| N16:N17 | 1.290 |
| C12:C3 | 1.434 |
| N17:C13 | 1.378 |
| C12:C7 | 1.392 |

| angle | value (degrees) |
| --- | --- |
| C2-C1-C13 | 134.7 |
| C1-C2-C3 | 130.5 |
| C2-C3-N4 | 121.1 |
| C2-C3-C12 | 120.0 |
| N4-C3-C12 | 118.8 |
| C3-N4-C5 | 117.8 |
| N4-C5-N6 | 128.5 |
| C5-N6-C7 | 114.4 |
| N6-C7-N8 | 115.9 |
| N6-C7-C12 | 122.8 |
| N8-C7-C12 | 121.3 |
| C7-N8-N9 | 120.1 |
| N8-N9-N10 | 122.2 |
| N9-N10-C11 | 119.2 |